# Conformers, computed (isolated molecules, atoms numbered as in the SMILES, hydrogens last, ±0.1 kcal/mol)

## CSc1cc(CN)on1

{"conformer": "1", "shape": "C1-S2-C3-C4 180°; C4-C5-C6-N7 114°; C5-C6-N7-H16 -57°", "energy_above_the_lowest_kcal_per_mol": 0.00}
{"conformer": "2", "shape": "C1-S2-C3-C4 180°; C4-C5-C6-N7 -14°; C5-C6-N7-H16 171°", "energy_above_the_lowest_kcal_per_mol": 0.43}
{"conformer": "3", "shape": "C1-S2-C3-C4 11°; C4-C5-C6-N7 17°; C5-C6-N7-H16 71°", "energy_above_the_lowest_kcal_per_mol": 2.91}

## CSc1cc([S@@](C)=O)no1

{"conformer": "1", "shape": "C1-S2-C3-C4 0°; C4-C5-S6-C7 -130°", "energy_above_the_lowest_kcal_per_mol": 0.00}
{"conformer": "2", "shape": "C1-S2-C3-C4 -1°; C4-C5-S6-C7 -136°", "energy_above_the_lowest_kcal_per_mol": 0.03}
{"conformer": "3", "shape": "C1-S2-C3-C4 -180°; C4-C5-S6-C7 -129°", "energy_above_the_lowest_kcal_per_mol": 0.31}
{"conformer": "4", "shape": "C1-S2-C3-C4 154°; C4-C5-S6-C7 -131°", "energy_above_the_lowest_kcal_per_mol": 0.43}

## CSc1cc([N+](=O)[O-])no1

{"conformer": "1", "shape": "C1-S2-C3-C4 -179°; C4-C5-N6-O7 180°", "energy_above_the_lowest_kcal_per_mol": 0.00}
{"conformer": "2", "shape": "C1-S2-C3-C4 0°; C4-C5-N6-O7 1°", "energy_above_the_lowest_kcal_per_mol": 0.06}